Computed interaction energies (gas phase, molecules kept rigid in the shapes that they have in contact, zero with the same shapes far apart, ±0.004 eV)

FC[C@@H]1CN1 and chloroform, ClC(Cl)Cl, N···Cl

distance (Å): energy (eV)
- 3.13: -0.182
- 3.33: -0.274
- 3.53: -0.297
- 3.73: -0.283
- 3.93: -0.252
- 4.23: -0.198
- 4.53: -0.150
- 5.03: -0.091
- 5.53: -0.056
- 6.53: -0.022
- 7.53: -0.010
- 9.53: -0.003

CC(=O)OCCl and 2-pyridone, O=c1cccc[nH]1, O···H

- 1.52: -0.215
- 1.72: -0.436
- 1.92: -0.484
- 2.12: -0.457
- 2.32: -0.402
- 2.62: -0.315
- 2.92: -0.240
- 3.42: -0.152
- 3.92: -0.099
- 4.92: -0.046
- 5.92: -0.024
- 7.92: -0.009

C[C@@](N)(Br)C#N and N-methylacetamide, CNC(C)=O, H···O

- 1.49: -0.239
- 1.69: -0.475
- 1.89: -0.527
- 2.09: -0.499
- 2.29: -0.441
- 2.59: -0.346
- 2.89: -0.264
- 3.39: -0.168
- 3.89: -0.108
- 4.89: -0.049
- 5.89: -0.025
- 7.89: -0.008